Calculated positions (Å), a relaxed molecule. Atoms in no particular order

C1: at (3.793, -0.412, 1.160)
H2: at (4.321, 0.412, 0.689)
C3: at (0.664, -0.378, -0.772)
C4: at (-1.964, -0.113, 1.755)
C5: at (1.787, 0.113, 0.099)
O6: at (-3.059, 0.218, -1.047)
O7: at (-0.759, 1.508, -0.229)
H8: at (-2.824, -0.636, 1.336)
O9: at (2.694, -0.832, 0.338)
H10: at (-1.919, 1.363, -2.418)
H11: at (0.677, -1.464, -0.811)
H12: at (3.429, -0.097, 2.133)
H13: at (4.434, -1.281, 1.249)
H14: at (-2.721, -0.151, -3.112)
C15: at (-2.309, 0.367, -2.256)
H16: at (0.077, 1.818, 0.149)
C17: at (-1.787, -0.410, -1.135)
H18: at (-2.151, 0.959, 1.726)
O19: at (-0.770, -0.436, 1.050)
H20: at (-1.824, -1.494, -1.180)
C21: at (-0.683, 0.118, -0.244)
H22: at (0.817, 0.018, -1.776)
H23: at (-1.804, -0.435, 2.778)
O24: at (1.879, 1.244, 0.522)

SMILES: COC(=O)C[C@](O)(OC)[C@@H]1CO1